**Computed geometry (gas phase, Å, at the energy minimum)**

29
C11H14O3S
C 1.63 2.64 2.74
H 2.16 0.55 2.87
S -0.94 -3.30 -1.19
H 0.23 -0.44 -3.60
C 0.10 -0.87 -0.15
H -0.89 -0.41 -0.14
H -0.51 -2.57 1.02
C -0.02 -2.37 0.06
C 0.81 -0.51 -1.46
O -1.24 0.25 -2.43
H -0.46 3.93 0.42
C -0.14 -0.24 -2.59
H 1.37 0.42 -1.30
H -2.87 -2.65 0.05
H 0.97 -2.82 0.09
C 0.89 3.59 2.05
O -0.42 -2.90 -2.52
H -0.54 1.59 -0.29
C 0.12 3.20 0.96
C -2.54 -2.52 -0.98
C 1.60 1.31 2.35
H 1.52 -1.28 -1.75
H -2.48 -1.47 -1.26
H 2.24 2.93 3.58
O 0.84 -0.42 0.98
H -3.21 -3.05 -1.66
H 0.92 4.63 2.35
C 0.81 0.92 1.26
C 0.07 1.86 0.56

Structure: C[S@@](=O)C[C@H](CC=O)Oc1ccccc1